Tautomers, computed (gas phase, 298.15 K, ±0.7 kcal/mol)

tautomer A: tautomer B | ΔH (A to B) (kcal/mol) | ΔG (A to B) (kcal/mol) | B at equilibrium (%)
CC(C)(C)c1cc(F)[nH]n1: CC(C)(C)c1cc(F)n[nH]1 | -3.3 | -3.2 | >99
CCC1=NC=CC(=Cc2ccccc2)N1: CCc1nccc(Cc2ccccc2)n1 | -13.1 | -13.1 | >99
CC=C1N=C(Cc2ccccc2)C=CN1: CCc1nccc(Cc2ccccc2)n1 | -22.3 | -21.7 | >99
CC=C1N=CC=C(Cc2ccccc2)N1: CCc1nccc(Cc2ccccc2)n1 | -22.2 | -21.8 | >99
CCC1=NC(=Cc2ccccc2)C=CN1: CCc1nccc(Cc2ccccc2)n1 | -15.8 | -15.4 | >99
C#CCC1CCC(=C(C)O)C1: C#CCC1CCC(C(C)=O)C1 | -8.9 | -8.9 | >99
C#CCC1CCC(C(=C)O)C1: C#CCC1CCC(C(C)=O)C1 | -11.9 | -12.6 | >99
C=C(O)OC=C(O)Nc1cccc(C(=O)OC)c1: COC(=O)c1cccc(NC(=O)COC(C)=O)c1 | -50.8 | -51.0 | >99
COC(=O)c1cccc(NC(O)=COC(C)=O)c1: COC(=O)c1cccc(NC(=O)COC(C)=O)c1 | -25.5 | -24.7 | >99
C=C(O)OCC(O)=Nc1cccc(C(=O)OC)c1: COC(=O)c1cccc(NC(=O)COC(C)=O)c1 | -39.4 | -39.8 | >99
C=C(O)OCC(=O)Nc1cccc(C(=O)OC)c1: COC(=O)c1cccc(NC(=O)COC(C)=O)c1 | -25.9 | -26.4 | >99